Calculated vibrations (gas phase, harmonic)

C1C[C@H](C2CC2)O[C@H](C2CC2)C1, C11H18O

Frequencies (harmonic, cm-1): 57, 73, 105, 123, 142, 200, 257, 264, 313, 384, 410, 441, 468, 488, 546, 609, 778, 788, 807, 832, 837, 850, 863, 885, 923, 926, 938, 956, 967, 1008, 1041, 1051, 1054, 1062, 1073, 1078, 1083, 1125, 1134, 1137, 1142, 1173, 1183, 1202, 1208, 1217, 1224, 1237, 1250, 1289, 1311, 1333, 1342, 1378, 1383, 1389, 1402, 1429, 1458, 1463, 1475, 1477, 1486, 1502, 1516, 1522, 2939, 2944, 3021, 3031, 3033, 3079, 3084, 3089, 3142, 3148, 3149, 3152, 3161, 3165, 3228, 3238, 3242, 3251
Zero-point energy: 170.3 kcal/mol
Entropy at 298.15 K (vibrations below 60 cm^-1 counted as 60): 441.1 J/(mol K)
Rotational constants (GHz): 1.372, 0.676, 0.492

C=C(/C=C/S)C(C)=O, C6H8OS

Frequencies (harmonic, cm-1): 32, 116, 149, 152, 184, 278, 294, 327, 386, 413, 505, 596, 633, 704, 726, 819, 841, 934, 947, 979, 988, 1007, 1049, 1169, 1261, 1336, 1368, 1407, 1440, 1483, 1491, 1620, 1656, 1739, 2696, 3053, 3127, 3130, 3161, 3167, 3233, 3260
Zero-point energy: 77.0 kcal/mol
Entropy at 298.15 K (vibrations below 60 cm^-1 counted as 60): 395.7 J/(mol K)
Rotational constants (GHz): 3.891, 0.819, 0.679

CC(=O)Cc1[nH]ccc1O, C7H9NO2

Frequencies (harmonic, cm-1): 46, 66, 137, 155, 221, 253, 314, 369, 371, 439, 512, 552, 571, 627, 666, 686, 722, 754, 814, 846, 909, 910, 1002, 1047, 1076, 1101, 1154, 1168, 1260, 1268, 1296, 1345, 1389, 1399, 1467, 1474, 1479, 1485, 1504, 1554, 1641, 1756, 3042, 3045, 3106, 3112, 3168, 3262, 3281, 3688, 3693
Zero-point energy: 96.1 kcal/mol
Entropy at 298.15 K (vibrations below 60 cm^-1 counted as 60): 405.5 J/(mol K)
Rotational constants (GHz): 2.329, 1.050, 0.818

Cc1cc(O)c(OC(=O)[C@H]2CCN[C@H](NCc3ccn[nH]3)O2)o1, C14H18N4O5

Frequencies (harmonic, cm-1): 12, 27, 35, 38, 65, 70, 78, 122, 130, 146, 160, 190, 195, 244, 254, 273, 292, 308, 320, 340, 362, 378, 414, 472, 492, 516, 529, 557, 583, 590, 602, 606, 620, 631, 650, 656, 702, 710, 759, 799, 806, 809, 811, 822, 856, 881, 888, 911, 933, 937, 950, 983, 1005, 1006, 1017, 1034, 1044, 1055, 1068, 1090, 1115, 1129, 1132, 1151, 1168, 1182, 1213, 1238, 1245, 1249, 1269, 1282, 1300, 1304, 1317, 1335, 1350, 1369, 1374, 1381, 1382, 1391, 1412, 1420, 1430, 1453, 1475, 1482, 1484, 1486, 1492, 1497, 1503, 1507, 1511, 1606, 1639, 1717, 1772, 2961, 3040, 3044, 3059, 3070, 3073, 3109, 3111, 3124, 3126, 3145, 3246, 3265, 3268, 3494, 3538, 3640, 3695
Zero-point energy: 208.2 kcal/mol
Entropy at 298.15 K (vibrations below 60 cm^-1 counted as 60): 619.5 J/(mol K)
Rotational constants (GHz): 0.318, 0.250, 0.167

C=CC[C@H]1C=C1c1ccc(N)cc1, C12H13N

Frequencies (harmonic, cm-1): 37, 52, 64, 88, 112, 174, 236, 295, 299, 368, 373, 406, 416, 435, 458, 510, 552, 596, 638, 644, 660, 692, 746, 829, 833, 847, 900, 916, 932, 943, 961, 977, 994, 1021, 1025, 1033, 1069, 1089, 1139, 1143, 1181, 1200, 1238, 1267, 1303, 1310, 1324, 1328, 1356, 1400, 1457, 1467, 1484, 1550, 1623, 1653, 1671, 1692, 1798, 3013, 3045, 3075, 3134, 3144, 3171, 3173, 3191, 3196, 3231, 3276, 3570, 3675
Zero-point energy: 135.4 kcal/mol
Entropy at 298.15 K (vibrations below 60 cm^-1 counted as 60): 465.8 J/(mol K)
Rotational constants (GHz): 1.496, 0.448, 0.359

CC(=O)CC/C=C\C(F)F, C7H10F2O

Frequencies (harmonic, cm-1): 23, 51, 63, 86, 124, 170, 202, 284, 327, 403, 432, 469, 502, 558, 600, 646, 759, 774, 829, 924, 951, 1001, 1008, 1052, 1060, 1078, 1127, 1145, 1197, 1223, 1251, 1281, 1351, 1371, 1384, 1393, 1406, 1458, 1473, 1474, 1486, 1495, 1728, 1775, 3028, 3044, 3058, 3072, 3114, 3122, 3143, 3161, 3166, 3186
Zero-point energy: 100.8 kcal/mol
Entropy at 298.15 K (vibrations below 60 cm^-1 counted as 60): 438.3 J/(mol K)
Rotational constants (GHz): 2.178, 0.728, 0.620